Calculated electron affinities of radicals (gas phase, 298.15 K, ±0.8 kcal/mol)

radical,anion,electron affinity (kcal/mol)
[CH2]C(=O)NC(C(N)=O)(c1ccc(C=O)c(C(C)=O)c1)S(N)(=O)=O,[CH2-]C(=O)NC(C(N)=O)(c1ccc(C=O)c(C(C)=O)c1)S(N)(=O)=O,68.4
CC(=O)[N]C(C(N)=O)(c1ccc(C=O)c(C(C)=O)c1)S(N)(=O)=O,CC(=O)[N-]C(C(N)=O)(c1ccc(C=O)c(C(C)=O)c1)S(N)(=O)=O,99.2
CC(=O)NC(C([NH])=O)(c1ccc(C=O)c(C(C)=O)c1)S(N)(=O)=O,CC(=O)NC(C([NH-])=O)(c1ccc(C=O)c(C(C)=O)c1)S(N)(=O)=O,97.0
[CH2]C(=O)c1cc(C(NC(C)=O)(C(N)=O)S(N)(=O)=O)ccc1C=O,[CH2-]C(=O)c1cc(C(NC(C)=O)(C(N)=O)S(N)(=O)=O)ccc1C=O,65.3
CC(=O)NC(C(N)=O)(c1ccc(C=O)c(C(C)=O)c1)S([NH])(=O)=O,CC(=O)NC(C(N)=O)(c1ccc(C=O)c(C(C)=O)c1)S([NH-])(=O)=O,96.6
[CH2]C(=O)NC(C)c1conn1,[CH2-]C(=O)NC(C)c1conn1,46.9
CC(=O)[N]C(C)c1conn1,CC(=O)[N-]C(C)c1conn1,75.6